Calculated bond lengths and angles (isolated molecules, atoms numbered as in the SMILES, hydrogens last)

**COC(=O)[C@H]1CCC=C1[S@@](C)=O**

bond	length (Å)
C1-O2	1.434
O2-C3	1.344
C3=O4	1.203
C3-C5	1.513
C5-C6	1.540
C6-C7	1.540
C7-C8	1.502
C8=C9	1.334
C9-S10	1.774
S10-C11	1.799
S10=O12	1.481
C9-C5	1.518

angle	value (degrees)
C1-O2-C3	114.6
O2-C3-O4	123.9
O2-C3-C5	110.3
O4-C3-C5	125.7
C3-C5-C6	113.2
C3-C5-C9	109.3
C6-C5-C9	102.3
C5-C6-C7	106.2
C6-C7-C8	103.5
C7-C8-C9	111.6
C8-C9-S10	121.4
C8-C9-C5	112.3
S10-C9-C5	125.8
C9-S10-C11	96.6

**CCO[C@H]1CCCCCC[C@H]1C(C)(C)C**

bond	length (Å)
C1-C2	1.510
C2-O3	1.412
O3-C4	1.422
C4-C5	1.537
C5-C6	1.534
C6-C7	1.534
C7-C8	1.526
C8-C9	1.525
C9-C10	1.531
C10-C11	1.543
C11-C12	1.558
C12-C13	1.532
C12-C14	1.530
C12-C15	1.530
C11-C4	1.533

angle	value (degrees)
C1-C2-O3	107.9
C2-O3-C4	114.4
O3-C4-C5	111.5
O3-C4-C11	107.7
C5-C4-C11	115.4
C4-C5-C6	116.0
C5-C6-C7	115.2
C6-C7-C8	117.0
C7-C8-C9	116.6
C8-C9-C10	116.8
C9-C10-C11	114.9
C10-C11-C12	112.7
C10-C11-C4	111.9
C12-C11-C4	114.4

**CCO[C@H]1CCCCCC[C@@H]1C(C)(C)C**

bond	length (Å)
C1-C2	1.510
C2-O3	1.411
O3-C4	1.425
C4-C5	1.541
C5-C6	1.529
C6-C7	1.524
C7-C8	1.523
C8-C9	1.534
C9-C10	1.541
C10-C11	1.546
C11-C12	1.568
C12-C13	1.530
C12-C14	1.534
C12-C15	1.535
C11-C4	1.541

angle	value (degrees)
C1-C2-O3	108.2
C2-O3-C4	112.5
O3-C4-C5	108.9
O3-C4-C11	110.0
C5-C4-C11	113.7
C4-C5-C6	115.4
C5-C6-C7	115.7
C6-C7-C8	115.9
C7-C8-C9	117.0
C8-C9-C10	116.1
C9-C10-C11	118.5
C10-C11-C12	111.4
C10-C11-C4	110.7
C12-C11-C4	113.5